Torsional profiles (calculated, gas phase, the rest relaxed at each angle, atoms numbered as in the SMILES, hydrogens last, ±0.4 kJ/mol)

Cc1ccc(-c2cc([Si](C)(C)C)no2)cc1

| C4-C5-C6-C7 angle (degrees) | energy (kJ/mol) |
| --- | --- |
| 0 | 0.0 |
| 30 | 1.8 |
| 60 | 9.4 |
| 90 | 15.6 |
| 120 | 9.2 |
| 150 | 1.7 |
| 180 | 0.0 |
| 210 | 1.7 |
| 240 | 9.2 |
| 270 | 15.6 |
| 300 | 9.4 |
| 330 | 1.8 |

CS[C@H]1CC[C@@H](c2cccs2)CC1

| C5-C6-C7-C8 angle (degrees) | energy (kJ/mol) |
| --- | --- |
| 0 | 2.9 |
| 30 | 2.7 |
| 60 | 3.2 |
| 90 | 0.7 |
| 120 | 1.7 |
| 150 | 2.8 |
| 180 | 4.9 |
| 210 | 2.1 |
| 240 | 0.1 |
| 270 | 0.8 |
| 300 | 4.1 |
| 330 | 4.8 |

N#Cc1ccc([C@@H]2CCO2)cc1

| C5-C6-C7-C8 angle (degrees) | energy (kJ/mol) |
| --- | --- |
| 0 | 9.8 |
| 30 | 7.3 |
| 60 | 1.6 |
| 90 | 0.0 |
| 120 | 1.5 |
| 150 | 5.3 |
| 180 | 9.8 |
| 210 | 6.8 |
| 240 | 1.7 |
| 270 | 0.0 |
| 300 | 1.6 |
| 330 | 5.5 |

c1ncc([C@@H]2CO2)s1

| C3-C4-C5-C6 angle (degrees) | energy (kJ/mol) |
| --- | --- |
| 0 | 6.5 |
| 30 | 5.8 |
| 60 | 3.0 |
| 90 | 4.8 |
| 120 | 8.7 |
| 150 | 7.6 |
| 180 | 2.9 |
| 210 | 0.2 |
| 240 | 1.1 |
| 270 | 6.3 |
| 300 | 6.4 |
| 330 | 4.8 |